Calculated reaction thermochemistry (isolated molecules, 298.15 K, ±3 kJ/mol):

| reaction | heat of reaction (kJ/mol) |
| --- | --- |
| O=C1CC(C(=O)O)CO1 ⇌ O=C1CCCO1 + carbon dioxide (O=C=O) | -31 |
| CCc1cnco1 + chlorine (ClCl) ⇌ ClCCc1cnco1 + hydrogen chloride (Cl) | -116 |
| C=CCNC(=O)NCO + hydrogen bromide (Br) ⇌ CC(Br)CNC(=O)NCO | -91 |
| CCNCC(C)C + methane (C) ⇌ isobutane (CC(C)C) + CCNC | 18 |
| CC(=O)OCC1CO1 + chlorine (ClCl) ⇌ CC(=O)OC(Cl)C1CO1 + hydrogen chloride (Cl) | -118 |
| CN(CN)c1nnns1 + chlorine (ClCl) ⇌ CN(c1nnns1)C(N)Cl + hydrogen chloride (Cl) | -134 |
| CCc1cnnn1C + chlorine (ClCl) ⇌ Cn1nncc1CCCl + hydrogen chloride (Cl) | -116 |
| CCC(S)CC(=O)O + chlorine (ClCl) ⇌ CCC(S)C(Cl)C(=O)O + hydrogen chloride (Cl) | -103 |